Computed bond dissociation enthalpies (gas phase, 298.15 K, ±0.4 kcal/mol)

N#Cc1ccc(Cl)o1

bond: radicals formed | bond dissociation enthalpy (kcal/mol)
- C-C: [C]#N + Clc1cc[c]o1 | 138.4
- C-H: N#Cc1c[c]c(Cl)o1 + hydrogen atom, [H] | 122.0
- C-H: N#Cc1[c]cc(Cl)o1 + hydrogen atom, [H] | 121.1
- C-Cl: N#Cc1cc[c]o1 + chlorine atom, [Cl] | 100.8

C1COC2CC2C1

- C-H: [CH]1C2CCCOC12 + hydrogen atom, [H] | 108.4
- C-H: C1COC2C[C]2C1 + hydrogen atom, [H] | 105.1
- C-H: C1CO[C]2CC2C1 + hydrogen atom, [H] | 102.5
- C-H: [CH]1COC2CC2C1 + hydrogen atom, [H] | 99.3
- C-H: [CH]1CCOC2CC12 + hydrogen atom, [H] | 95.2
- C-H: [CH]1CCC2CC2O1 + hydrogen atom, [H] | 95.0